Reaction enthalpies from bond strengths, computed (gas phase, 298.15 K, bond dissociation enthalpies in kJ/mol, ±2 kJ/mol)

O=C1CC(CO)CCN1Br + methane (C) -> CC(O)C1CCN(Br)C(=O)C1 + hydrogen ([H][H]); broken C-H in O=C1CC(CO)CCN1Br 397.2, C-H in methane (C) 438.0; formed C-C in CC(O)C1CCN(Br)C(=O)C1 361.3, H-H in hydrogen ([H][H]) 435.4; ΔH 835.2 - 796.7 = 38.5 kJ/mol